Geometry (calculated, gas phase, Å, at the energy minimum)

21
C6H11NO2S
H 3.105 -0.277 0.233
H -2.300 -1.236 0.396
H 2.690 -0.219 -1.583
H -0.527 -0.005 2.762
H -0.274 -2.399 2.115
H -2.346 -2.676 1.146
C 1.142 0.276 -0.255
C -0.449 2.193 -1.475
S 0.022 0.498 -1.618
O -1.149 -0.298 -1.369
H 0.430 2.817 -1.606
H 0.833 1.505 1.525
C 2.388 -0.091 -0.554
H -0.914 2.348 -0.505
C -0.155 -0.318 1.793
C -0.576 -1.682 1.349
H -1.168 2.368 -2.272
N -2.034 -1.720 1.245
O 0.743 0.331 -2.845
C 0.602 0.536 1.098
H -0.063 -1.951 0.421

Structure: C=C(/C=C\CN)S(C)(=O)=O

34
C12H12F2N6OS
C -1.063 1.201 0.863
N 4.217 0.844 0.432
C -3.287 0.224 0.238
N 3.537 1.002 -4.183
N 4.441 1.098 -0.808
F 0.895 -4.343 1.689
H -3.703 0.518 1.204
C -0.509 -0.159 1.155
H -1.466 1.596 1.801
N 0.147 -0.996 -1.150
H 1.223 -0.388 -2.746
N -0.486 -0.641 2.396
H 0.536 -3.931 -0.232
H -4.092 0.244 -0.494
C 2.366 0.068 -0.977
H -2.933 -0.803 0.322
C -2.721 2.585 -0.395
C 0.388 -2.182 1.022
H 0.574 2.241 1.090
S 2.747 0.072 0.675
C 3.429 0.674 -1.621
O -0.030 2.056 0.367
C 3.515 0.871 -3.033
F 2.325 -3.332 0.379
N 0.060 -1.857 2.294
H -3.170 2.961 0.527
H -3.494 2.579 -1.162
C 1.187 -0.463 -1.662
C 0.999 -3.482 0.644
C -2.176 1.179 -0.181
H -1.936 3.273 -0.698
C 0.049 -1.094 0.247
H -1.735 0.822 -1.115
H 0.163 -2.434 3.110

Structure: CC(C)[C@H](O)c1n[nH]c(C(F)F)c1/N=C\c1snnc1C#N

31
C9H16F3NO2
H 0.942 2.182 1.585
C 0.743 2.540 -0.532
C 0.079 -1.963 0.175
N 0.616 0.361 0.665
H -2.519 -4.022 -0.920
H -0.691 1.930 0.955
H 0.566 4.557 -1.298
H 1.124 -2.042 -0.136
O -3.082 -2.100 -0.994
H -2.688 -1.243 -0.784
H 0.180 2.083 -1.350
H -2.381 -3.192 0.620
C 0.369 1.791 0.743
C -2.227 -3.080 -0.457
H 1.441 -0.025 1.088
H -0.245 -3.817 -0.796
C 0.074 -2.459 1.613
H -0.750 4.084 -0.222
F -1.015 -2.083 2.286
C 2.232 2.425 -0.823
C 0.322 3.996 -0.397
H -0.676 -2.424 -1.771
H 2.815 2.872 -0.015
H 0.841 4.469 0.440
H 2.490 2.945 -1.745
H 2.542 1.385 -0.931
C -0.296 -0.478 0.140
F 1.135 -1.979 2.292
C -0.745 -2.849 -0.769
F 0.150 -3.789 1.678
O -1.346 -0.076 -0.341

Structure: CC(C)CNC(=O)[C@H](CCO)C(F)(F)F

44
C17H24N2O
C 1.125 -1.553 -2.192
H 2.856 -1.253 -0.176
H 1.872 -2.155 -1.672
H -0.192 -0.154 1.434
C 0.729 2.096 2.826
O 0.254 -2.435 -2.888
N -1.510 1.201 3.032
C -0.469 1.812 3.621
H -1.673 2.220 6.766
H -0.604 -3.336 -1.216
H 1.425 2.789 3.282
C 0.695 0.480 -3.433
C -0.502 2.198 4.967
H 2.476 -0.444 1.333
H 0.829 -4.149 -1.880
C -2.588 0.950 3.777
H -0.716 -4.200 -2.761
C 1.050 1.590 1.627
H 2.044 -1.124 -4.107
C 0.317 -0.638 -1.246
C -0.512 0.099 -4.328
H 1.511 -1.840 0.834
C -2.701 1.288 5.119
H -2.224 0.815 -3.094
H 1.140 1.444 -3.670
C 1.747 -0.598 -3.199
H 2.635 -0.154 -2.746
H -3.407 0.459 3.267
H -1.869 -0.906 -2.868
H -3.604 1.059 5.665
H 1.976 1.927 1.174
C 2.038 -0.944 0.470
H -0.776 0.861 -5.058
H 0.353 2.698 5.400
C -1.629 1.931 5.725
H -0.405 -0.858 -4.834
C -0.072 -3.583 -2.139
H -0.496 -1.220 -0.780
H -0.539 1.123 0.302
N 1.149 -0.011 -0.209
C -1.433 0.067 -3.084
C -0.234 0.447 -2.181
H -0.350 1.393 -1.660
C 0.282 0.606 0.798

Structure: CO[C@H]1C[C@H]2CC[C@H]2[C@@H]1N(C)C/C=C\c1ccccn1

44
C17H24N2O
H 7.515 -0.663 2.401
N 4.261 -0.842 1.557
H 1.775 -0.902 1.023
C 4.313 -0.207 0.375
C 6.631 -0.514 1.799
C 5.395 -0.983 2.237
H -3.349 3.193 0.739
H 0.832 0.192 -1.716
H 0.945 1.890 0.661
H -2.889 0.768 1.006
H -1.623 -3.742 0.963
N -0.411 0.455 -0.015
H 5.316 -1.501 3.185
H -3.911 0.847 -1.824
H 7.619 0.524 0.195
C -0.012 1.843 0.147
H -3.337 3.013 -1.035
O -1.774 -1.849 0.286
C -1.687 0.387 -0.693
H 3.156 0.442 -1.348
C -4.864 1.711 -0.129
C -2.107 -3.211 0.148
C 0.609 -0.287 -0.747
C 5.509 0.297 -0.144
C -4.032 0.572 -0.770
H 0.089 2.362 -0.822
C 3.066 -0.041 -0.381
H -0.753 2.372 0.743
H -4.160 -1.271 0.355
C -3.872 -0.928 -0.640
H -1.591 0.748 -1.735
H 0.209 -1.281 -0.947
C -2.834 1.117 -0.032
H -1.746 -3.608 -0.807
C 1.864 -0.437 0.049
C -3.516 2.506 -0.087
H -3.187 -3.375 0.206
C -2.308 -1.069 -0.761
H 5.506 0.802 -1.099
H -2.045 -1.539 -1.717
C 6.684 0.142 0.578
H -5.192 1.461 0.879
H -5.692 2.128 -0.697
H -4.400 -1.523 -1.384

Structure: CO[C@H]1C[C@H]2CC[C@@H]2[C@H]1N(C)C/C=C/c1ccccn1

26
C11H13ClS
H -0.033 -0.690 1.916
H -4.452 0.348 -1.791
H -0.734 -1.754 -1.447
Cl 2.149 2.403 -1.104
H -2.835 -1.308 -2.669
H 0.697 1.487 1.009
H 2.919 -1.786 0.850
S 2.730 -0.539 -1.195
C -3.532 0.151 -1.258
C -3.253 0.825 -0.073
C 1.518 0.734 -0.820
C 3.210 -0.781 0.551
C -1.150 -0.358 0.125
C -2.624 -0.778 -1.750
C 1.149 0.561 0.651
H 2.323 -0.031 2.386
C -2.071 0.571 0.610
C 2.475 0.291 1.356
H 0.596 -1.523 0.500
H -1.860 1.097 1.533
H 3.065 1.206 1.367
C -1.441 -1.030 -1.061
H 0.670 0.636 -1.490
H 4.290 -0.690 0.640
C 0.150 -0.589 0.844
H -3.957 1.546 0.318

Structure: Cl[C@H]1SCC[C@@H]1Cc1ccccc1